# Computed geometry (gas phase, Å, at the energy minimum)

17
C4H9NO2Si
C -1.413 0.758 -2.408
C -0.224 0.422 -0.289
H 0.060 -2.051 0.438
C 0.919 -0.310 0.392
H -2.173 0.349 -0.095
O 0.887 -1.707 0.086
O -1.410 -0.078 0.305
H 2.269 -0.410 2.786
H 1.858 0.060 -0.024
H -0.074 -0.950 2.880
H 0.635 1.351 2.600
C -0.218 0.176 -1.802
Si 0.932 -0.060 2.275
H -0.198 -0.895 -1.994
H 0.668 0.625 -2.251
N -2.395 1.226 -2.800
H -0.124 1.495 -0.099

Structure: N#CC[C@@H](O)[C@H](O)[SiH3]